# Heats of reaction, calculated (gas phase, 298.15 K, ±4 kJ/mol)

reaction: type; heat of reaction (kJ/mol)
CCOc1c(C(=O)Nc2ccc[nH]2)n[nH]c1NCCl + hydrogen chloride (Cl) → CCOc1c(C(=O)Nc2ccc[nH]2)n[nH]c1NC + chlorine (ClCl): reverse of the chlorination of a saturated carbon; 133.2